Distorted molecules: computed forces (hartree/bohr, ±0.00018) and positions (bohr); atoms in the order of the SMILES, hydrogens last

**C=CCC(=O)/C=C/[C@H](O)CO**

Energy above the relaxed shape: 0.3432 hartree

23
forces, positions
C -0.1214 -0.0474 -0.0186 4.245 -4.711 -3.170
C 0.2477 -0.0259 -0.4218 1.569 -5.282 -1.993
C -0.0465 -0.0171 0.4445 0.614 -5.160 0.023
C -0.2286 0.0261 -0.0051 -0.798 -3.024 0.731
O 0.1220 0.0337 -0.0063 -3.376 -3.655 1.193
C -0.0683 -0.0340 0.0489 -0.382 -0.292 0.117
C 0.0407 -0.0929 -0.0254 -2.023 1.693 0.410
C -0.1178 0.0425 -0.0540 -1.112 4.192 -0.158
O 0.0726 0.0093 0.0908 1.229 4.708 -0.939
C -0.0430 -0.1169 0.0595 -2.066 5.969 1.816
O 0.0331 0.0273 0.0372 -0.625 5.166 3.934
H -0.0143 0.0191 0.0765 4.659 -5.201 -5.465
H 0.0186 0.0072 0.0069 5.596 -4.030 -1.871
H -0.0009 -0.0037 -0.0328 0.237 -6.116 -3.257
H -0.0370 -0.0147 -0.0185 2.516 -4.636 1.508
H 0.0213 0.0510 -0.0399 -0.318 -7.058 1.164
H 0.1055 0.0305 -0.0202 1.419 -0.098 -0.170
H -0.0151 0.0196 0.0161 -3.900 0.921 0.203
H 0.0036 -0.0013 -0.0087 -2.391 4.706 -1.738
H -0.0058 -0.0117 -0.0731 1.970 5.052 0.966
H 0.0163 -0.0093 -0.0178 -4.123 5.839 2.379
H 0.0305 0.0961 -0.0155 -1.857 7.758 1.417
H -0.0135 0.0125 -0.0227 -0.973 3.608 4.850

**CP(C)/C=C\C(=O)CC1CC1**

Energy above the relaxed shape: 0.0098 hartree

26
forces, positions
C -0.0003 0.0005 0.0001 -7.630 1.739 2.984
P -0.0001 0.0001 -0.0002 -4.421 2.309 1.759
C 0.0003 0.0000 -0.0002 -2.638 1.533 4.637
C 0.0001 0.0001 0.0003 -4.147 -0.569 -0.090
C 0.0006 0.0005 -0.0001 -2.101 -1.434 -1.326
C -0.0006 0.0005 0.0009 0.346 -0.092 -1.318
O -0.0001 -0.0007 -0.0007 0.687 1.774 -0.013
C 0.0015 -0.0007 0.0041 2.364 -1.110 -3.069
C 0.0158 0.0039 0.0098 4.870 0.178 -2.774
C -0.0701 -0.0870 -0.0588 6.760 -0.656 -0.723
C 0.0006 0.0122 0.0155 7.227 -1.188 -3.563
H -0.0001 -0.0003 0.0000 -7.802 -0.069 3.957
H 0.0002 0.0000 0.0001 -8.984 1.805 1.433
H 0.0001 -0.0002 -0.0002 -8.116 3.246 4.301
H -0.0002 0.0002 0.0001 -3.140 2.919 6.074
H -0.0001 -0.0003 0.0001 -3.102 -0.347 5.334
H 0.0000 0.0000 0.0000 -0.627 1.666 4.260
H -0.0002 -0.0001 -0.0001 -5.891 -1.624 -0.333
H -0.0001 -0.0002 -0.0001 -2.237 -3.126 -2.470
H 0.0010 0.0002 0.0003 1.648 -0.934 -5.005
H -0.0002 0.0000 0.0001 2.549 -3.142 -2.727
H -0.0008 -0.0003 -0.0028 4.837 2.201 -3.057
H 0.0112 0.0216 -0.0048 6.087 -2.382 0.303
H 0.0411 0.0510 0.0356 7.793 0.602 0.207
H 0.0011 -0.0013 0.0039 7.022 -3.082 -4.292
H -0.0008 0.0004 -0.0030 8.731 -0.103 -4.411